## Reaction enthalpies from bond strengths, calculated (isolated molecules, 298.15 K, bond dissociation enthalpies in kJ/mol, machine-learned potential, ±2 kJ/mol)

O=C1OCCC1[SiH3] + CCl (chloromethane) → C (methane) + O=C1OCC(Cl)C1[SiH3]
Broken: H-C in O=C1OCCC1[SiH3] 405, C-Cl in CCl (chloromethane) 350
Formed: H-C in C (methane) 438, C-Cl in O=C1OCC(Cl)C1[SiH3] 337
ΔH = 755 - 775 = -20 kJ/mol